# Calculated tautomeric equilibria (gas phase, 298.15 K, ±0.02 eV)

tautomer A: tautomer B | ΔH (A to B) (eV) | ΔG (A to B) (eV)
NC(=O)CNC(=O)NCS: N=C(O)CNC(O)=NCS | 1.168 | 1.202
NC(=O)CNC(=O)NCS: NC(=O)CNC(O)=NCS | 0.598 | 0.614
NC(=O)CNC(=O)NCS: NC(=O)CN=C(O)NCS | 0.561 | 0.585
NC(=O)CNC(=O)NCS: N=C(O)CN=C(O)NCS | 1.212 | 1.239
CC(=O)NCP(C)(C)=O: CC(O)=NCP(C)(C)=O | 0.358 | 0.427
CC(=O)NCP(C)(C)=O: C=C(O)NCP(C)(C)=O | 1.019 | 1.099
CCC=NCC(=O)OC: CCC=NC=C(O)OC | 0.701 | 0.738
CC(=O)C1NC(=O)C1CC#N: C=C(O)C1NC(O)=C1CC#N | 1.713 | 1.751
CC(=O)C1NC(=O)C1CC#N: C=C(O)C1N=C(O)C1CC#N | 1.163 | 1.213
CC(=O)C1NC(=O)C1CC#N: CC(O)=C1NC(O)=C1CC#N | 1.747 | 1.730
CC(=O)C1NC(=O)C1CC#N: CC(=O)C1N=C(O)C1CC#N | 0.683 | 0.691